# Calculated vibrations (isolated molecules, harmonic)

## CN[C@@H]1NC[C@@H]2C[C@](C)(C(C)C)[C@@H](C(=O)C3CCC3)[C@@H](/C=N\O)[C@H]21, C19H33N3O2

Harmonic vibrations (cm^-1): 19, 32, 38, 53, 69, 74, 81, 109, 128, 138, 150, 164, 173, 190, 197, 217, 224, 224, 233, 242, 260, 273, 286, 297, 306, 329, 346, 347, 366, 383, 411, 435, 455, 491, 509, 525, 541, 563, 590, 596, 606, 656, 707, 734, 737, 750, 760, 770, 802, 832, 837, 876, 896, 900, 907, 914, 928, 937, 944, 944, 950, 954, 965, 979, 998, 1005, 1022, 1035, 1037, 1057, 1073, 1084, 1096, 1109, 1113, 1125, 1146, 1148, 1150, 1157, 1176, 1182, 1196, 1204, 1212, 1212, 1218, 1221, 1251, 1254, 1260, 1263, 1278, 1283, 1284, 1294, 1304, 1316, 1324, 1332, 1339, 1352, 1355, 1360, 1363, 1381, 1388, 1395, 1399, 1408, 1414, 1422, 1428, 1431, 1449, 1466, 1478, 1485, 1490, 1492, 1494, 1502, 1503, 1507, 1512, 1514, 1522, 1527, 1529, 1535, 1698, 1755, 2953, 2979, 2992, 2999, 3004, 3007, 3030, 3035, 3041, 3048, 3051, 3056, 3066, 3068, 3071, 3071, 3072, 3072, 3077, 3102, 3108, 3116, 3120, 3120, 3122, 3129, 3132, 3140, 3162, 3204, 3556, 3581, 3838
Zero-point energy: 319.9 kcal/mol
Entropy at 298.15 K (vibrations below 60 cm^-1 counted as 60): 691.1 J/(mol K)
Rotational constants (GHz): 0.292, 0.214, 0.148

## CN[C@@H]1NC[C@@H]2CC[C@@H](C)[C@@H]21, C9H18N2

Harmonic vibrations (cm^-1): 69, 100, 139, 187, 215, 230, 240, 265, 303, 368, 395, 428, 501, 545, 591, 665, 708, 776, 802, 837, 876, 910, 926, 950, 969, 992, 998, 1027, 1029, 1038, 1083, 1108, 1125, 1135, 1155, 1173, 1187, 1196, 1217, 1237, 1260, 1266, 1282, 1301, 1316, 1317, 1334, 1361, 1364, 1385, 1389, 1399, 1411, 1434, 1459, 1492, 1501, 1502, 1504, 1510, 1513, 1521, 1534, 2943, 2964, 2983, 3010, 3022, 3027, 3039, 3060, 3075, 3076, 3078, 3088, 3097, 3102, 3118, 3121, 3530, 3531
Zero-point energy: 168.6 kcal/mol
Entropy at 298.15 K (vibrations below 60 cm^-1 counted as 60): 420.2 J/(mol K)
Rotational constants (GHz): 1.543, 0.998, 0.675

## CN[C@@H]1NC[C@@H]2CC[C@@H](C)[C@H]21, C9H18N2

Harmonic vibrations (cm^-1): 63, 92, 111, 162, 190, 201, 239, 272, 308, 365, 393, 454, 467, 536, 585, 632, 657, 743, 778, 819, 851, 890, 927, 942, 960, 982, 1011, 1019, 1030, 1042, 1094, 1103, 1126, 1143, 1154, 1162, 1184, 1198, 1212, 1236, 1252, 1283, 1292, 1304, 1318, 1325, 1336, 1359, 1370, 1387, 1407, 1410, 1426, 1439, 1455, 1492, 1498, 1502, 1507, 1509, 1511, 1522, 1533, 2971, 2997, 2999, 3015, 3021, 3027, 3039, 3046, 3065, 3075, 3091, 3094, 3100, 3106, 3112, 3120, 3506, 3563
Zero-point energy: 168.3 kcal/mol
Entropy at 298.15 K (vibrations below 60 cm^-1 counted as 60): 427.7 J/(mol K)
Rotational constants (GHz): 1.716, 0.865, 0.646

## CN[C@@H]1NC[C@@H]2CC[C@H](C)[C@@H]21, C9H18N2

Harmonic vibrations (cm^-1): 46, 100, 143, 173, 181, 208, 224, 265, 311, 369, 376, 492, 514, 575, 607, 645, 743, 792, 795, 830, 850, 899, 907, 931, 955, 970, 996, 1021, 1030, 1035, 1074, 1091, 1112, 1141, 1145, 1159, 1181, 1198, 1213, 1234, 1253, 1261, 1301, 1312, 1324, 1329, 1343, 1353, 1371, 1380, 1384, 1396, 1419, 1443, 1461, 1480, 1492, 1498, 1499, 1501, 1509, 1517, 1532, 2954, 2966, 2991, 3036, 3040, 3044, 3056, 3062, 3066, 3088, 3094, 3106, 3107, 3112, 3117, 3146, 3515, 3584
Zero-point energy: 168.6 kcal/mol
Entropy at 298.15 K (vibrations below 60 cm^-1 counted as 60): 422.7 J/(mol K)
Rotational constants (GHz): 1.424, 1.088, 0.796